Vibrations, calculated (isolated molecules, harmonic)

FC(F)(F)[C@]12CCC[C@H]1CCNC2, C9H14F3N

Frequencies (harmonic, cm-1): 66, 96, 124, 182, 209, 241, 291, 302, 329, 378, 393, 423, 441, 514, 561, 574, 617, 673, 707, 755, 781, 824, 852, 865, 901, 924, 933, 986, 995, 1028, 1060, 1067, 1076, 1122, 1139, 1154, 1179, 1199, 1203, 1212, 1230, 1256, 1264, 1272, 1296, 1311, 1326, 1342, 1343, 1357, 1373, 1387, 1401, 1438, 1484, 1488, 1497, 1504, 1509, 1515, 1526, 2940, 2964, 3036, 3060, 3064, 3068, 3076, 3088, 3090, 3095, 3102, 3119, 3130, 3546
Zero-point energy: 144.2 kcal/mol
Entropy at 298.15 K (vibrations below 60 cm^-1 counted as 60): 429.4 J/(mol K)
Rotational constants (GHz): 1.149, 0.779, 0.624

FC(F)(F)[C@]12CCC[C@@H]1CCNC2, C9H14F3N

Frequencies (harmonic, cm-1): 57, 140, 143, 199, 227, 253, 283, 310, 320, 370, 401, 440, 488, 504, 545, 573, 591, 646, 692, 754, 768, 785, 838, 869, 899, 914, 945, 976, 985, 1023, 1050, 1075, 1113, 1119, 1141, 1152, 1174, 1175, 1201, 1211, 1228, 1236, 1249, 1272, 1291, 1317, 1333, 1342, 1353, 1358, 1375, 1394, 1414, 1425, 1487, 1493, 1497, 1502, 1508, 1515, 1527, 2960, 3018, 3032, 3043, 3057, 3066, 3076, 3092, 3103, 3106, 3107, 3116, 3131, 3563
Zero-point energy: 144.3 kcal/mol
Entropy at 298.15 K (vibrations below 60 cm^-1 counted as 60): 424.2 J/(mol K)
Rotational constants (GHz): 1.051, 0.880, 0.681

FC(F)(F)[C@]12CCCC[C@H]1NCN2, C8H13F3N2

Frequencies (harmonic, cm-1): 63, 94, 127, 176, 218, 235, 290, 300, 338, 348, 413, 436, 446, 501, 557, 577, 613, 627, 728, 760, 786, 840, 873, 879, 896, 938, 939, 969, 993, 1028, 1058, 1084, 1096, 1115, 1138, 1160, 1178, 1181, 1208, 1224, 1234, 1273, 1278, 1307, 1322, 1336, 1352, 1373, 1390, 1392, 1398, 1406, 1443, 1479, 1488, 1492, 1497, 1508, 1546, 3019, 3043, 3044, 3044, 3050, 3082, 3083, 3090, 3092, 3099, 3103, 3564, 3566
Zero-point energy: 137.0 kcal/mol
Entropy at 298.15 K (vibrations below 60 cm^-1 counted as 60): 429.7 J/(mol K)
Rotational constants (GHz): 1.173, 0.777, 0.627

FC(F)(F)[C@]12CCCO[C@]13CCSC[C@H]3CCC2, C13H19F3OS

Frequencies (harmonic, cm-1): 68, 91, 107, 160, 167, 196, 209, 231, 258, 272, 295, 309, 323, 334, 352, 372, 384, 419, 437, 462, 489, 507, 530, 550, 576, 595, 610, 644, 703, 720, 778, 790, 811, 844, 871, 882, 898, 921, 929, 943, 988, 992, 996, 1019, 1043, 1049, 1086, 1104, 1112, 1125, 1135, 1142, 1150, 1167, 1177, 1187, 1196, 1222, 1237, 1242, 1251, 1277, 1282, 1289, 1303, 1332, 1341, 1350, 1353, 1378, 1379, 1385, 1393, 1398, 1400, 1406, 1418, 1462, 1471, 1481, 1488, 1498, 1499, 1506, 1511, 1524, 3012, 3032, 3050, 3050, 3055, 3056, 3060, 3062, 3067, 3072, 3085, 3091, 3096, 3102, 3106, 3111, 3113, 3118, 3118
Zero-point energy: 196.2 kcal/mol
Entropy at 298.15 K (vibrations below 60 cm^-1 counted as 60): 504.0 J/(mol K)
Rotational constants (GHz): 0.559, 0.348, 0.329

FC(F)(F)[C@]12CCCO[C@]13CCSC[C@@H]3CCC2, C13H19F3OS

Frequencies (harmonic, cm-1): 78, 93, 110, 156, 194, 198, 205, 227, 246, 277, 303, 319, 323, 339, 349, 376, 408, 413, 441, 457, 469, 516, 538, 558, 568, 583, 602, 631, 703, 716, 779, 788, 811, 845, 866, 878, 901, 909, 933, 943, 967, 989, 1006, 1029, 1036, 1040, 1073, 1086, 1112, 1120, 1131, 1144, 1152, 1164, 1184, 1195, 1207, 1214, 1233, 1242, 1250, 1273, 1276, 1298, 1306, 1334, 1347, 1353, 1356, 1371, 1373, 1382, 1390, 1397, 1402, 1409, 1416, 1481, 1481, 1489, 1491, 1497, 1502, 1506, 1511, 1521, 3018, 3038, 3042, 3048, 3051, 3053, 3057, 3068, 3069, 3078, 3083, 3092, 3094, 3098, 3104, 3110, 3117, 3150, 3152
Zero-point energy: 196.3 kcal/mol
Entropy at 298.15 K (vibrations below 60 cm^-1 counted as 60): 501.1 J/(mol K)
Rotational constants (GHz): 0.514, 0.392, 0.354